## Torsional profiles (calculated, gas phase, the rest relaxed at each angle, atoms numbered as in the SMILES, hydrogens last, machine-learned potential, ±0.4 kJ/mol)

### C[C@@](O)(C#N)c1cccs1

C1-C2-C6-C7 angle (degrees): torsional energy (kJ/mol)
0: 9.0
15: 7.7
30: 7.3
45: 7.0
60: 6.1
75: 5.1
90: 5.0
105: 5.9
120: 7.5
135: 9.6
150: 11.9
165: 12.6
180: 9.3
195: 5.2
210: 2.3
225: 0.7
240: 0.0
255: 0.1
270: 1.2
285: 3.8
300: 7.3
315: 10.1
330: 11.6
345: 10.9

### S[C@@H]1C=COC1

H7-S1-C2-C3 angle (degrees): torsional energy (kJ/mol)
0: 6.3
15: 4.0
30: 1.5
45: 0.0
60: 0.4
75: 3.1
90: 7.4
105: 11.6
120: 13.7
135: 12.7
150: 9.5
165: 6.0
180: 3.8
195: 3.5
210: 4.9
225: 7.0
240: 8.6
255: 8.8
270: 7.9
285: 6.7
300: 6.2
315: 6.7
330: 7.4
345: 7.5

### N#Cc1ccc([C@@H]2C(=O)NC(=O)[C@@H]2C(F)F)cc1

C5-C6-C7-C8 angle (degrees): torsional energy (kJ/mol)
0: 5.7
15: 1.8
30: 0.0
45: 1.7
60: 6.4
75: 11.8
90: 16.7
105: 20.4
120: 22.5
135: 22.5
150: 19.3
165: 12.8
180: 6.4
195: 1.8
210: 0.0
225: 1.5
240: 5.5
255: 10.4
270: 15.3
285: 19.6
300: 22.5
315: 21.8
330: 16.8
345: 10.9

### C=C(C)/C=N/C

C1-C2-C4-N5 angle (degrees): torsional energy (kJ/mol)
0: 22.4
15: 22.7
30: 23.7
45: 17.9
60: 21.8
75: 26.0
90: 28.7
105: 27.6
120: 21.6
135: 13.2
150: 5.3
165: 0.0
180: 5.9
195: 0.0
210: 5.3
225: 13.2
240: 21.6
255: 27.6
270: 28.7
285: 26.0
300: 21.8
315: 17.9
330: 23.7
345: 22.7